Isomers (computed, gas phase, 298.15 K)

**C14H21F3N2O3 (±0.9 kcal/mol)**

| isomer | relative enthalpy (kcal/mol) |
| --- | --- |
| CC(=O)N[C@]1(C(F)F)[C@@H](F)[C@@H](C(C)(C)C)[C@H]2O[C@]21NC(C)=O | 11.1 |
| O=C[C@@H]1CC[C@H](NC(=O)[C@@H]2CCCNC2)[C@H](OC(F)(F)F)C1 | 0.0 |

**C7H8O (±0.18 kcal/mol)**

| isomer | relative enthalpy (kcal/mol) |
| --- | --- |
| C#C[C@@H]1C[C@H]1/C=C/O | 1.5 |
| C#C[C@@H]1C[C@H]1/C=C\O | 0.0 |
| C#C[C@@H]1C[C@@H]1/C=C/O | 1.4 |
| C#C[C@@H]1C[C@@H]1/C=C\O | 0.9 |

**C8H15BO3 (±0.2 kcal/mol)**

| isomer | relative enthalpy (kcal/mol) |
| --- | --- |
| COC[C@@H]1C=CCC[C@@H]1B(O)O | 0.0 |
| COC[C@@H]1C=CCC[C@H]1B(O)O | 1.0 |

**C8H6N6O3 (±0.7 kcal/mol)**

| isomer | relative enthalpy (kcal/mol) |
| --- | --- |
| O=C(Nc1c[nH]c([N+](=O)[O-])n1)c1ccncn1 | 0.0 |
| O=C(Nc1ncon1)c1cnc(/C=N/O)cn1 | 6.4 |